**Proton affinities, calculated (gas phase, 298.15 K, ±2 kJ/mol)**

CCC1CC(N)C(=O)O1

ion formed: atom | proton affinity (kJ/mol)
CCC1CC([NH3+])C(=O)O1: N | 892
CCC1CC(N)C(=[OH+])O1: O | 869
CCC1CC(N)C(=O)[OH+]1: O | 774

Cc1csc(S)n1

Cc1csc(S)[nH+]1: N | 918
Cc1csc([SH2+])n1: S | 760

NC(=O)c1cccc(NCC(=O)O)c1

NC(=[OH+])c1cccc(NCC(=O)O)c1: O | 912
NC(=O)c1cccc([NH2+]CC(=O)O)c1: N | 899
NC(=O)c1cccc(NCC(O)=[OH+])c1: O | 841

COCCC(=O)NCC(=O)O

COCCC(=[OH+])NCC(=O)O: O | 931